Calculated conformers (gas phase, atoms numbered as in the SMILES, hydrogens last, from a machine-learned potential, ±0.004 eV)

COc1c(C)oc2nccc(O[C@H](C)C(=O)O)c12

conformer,shape,relative energy (eV)
1,C1-O2-C3-C4 -113°; C10-C11-O12-C13 5°; C11-O12-C13-C14 -173°; O12-C13-C15-O16 -151°; C13-C15-O17-H31 179°,0.000
2,C1-O2-C3-C4 105°; C10-C11-O12-C13 11°; C11-O12-C13-C14 -88°; O12-C13-C15-O16 174°; C13-C15-O17-H31 1°,0.036
3,C1-O2-C3-C4 -115°; C10-C11-O12-C13 -1°; C11-O12-C13-C14 -83°; O12-C13-C15-O16 3°; C13-C15-O17-H31 180°,0.067
4,C1-O2-C3-C4 -110°; C10-C11-O12-C13 -121°; C11-O12-C13-C14 -170°; O12-C13-C15-O16 -157°; C13-C15-O17-H31 178°,0.087
5,C1-O2-C3-C4 -113°; C10-C11-O12-C13 -2°; C11-O12-C13-C14 -82°; O12-C13-C15-O16 144°; C13-C15-O17-H31 -177°,0.087

COc1c(/C=N/[C@H]2C[C@@H](NN)NO2)cccc1CO/C=N/O

conformer,shape,relative energy (eV)
1,C1-O2-C3-C4 -83°; C3-C4-C5-N6 176°; C5-N6-C7-C8 -119°; C8-C9-N10-N11 65°; C9-N10-N11-H32 -143°,0.000
2,C1-O2-C3-C4 -85°; C3-C4-C5-N6 178°; C5-N6-C7-C8 -110°; C8-C9-N10-N11 72°; C9-N10-N11-H32 -86°,0.012
3,C1-O2-C3-C4 -85°; C3-C4-C5-N6 179°; C5-N6-C7-C8 -130°; C8-C9-N10-N11 42°; C9-N10-N11-H32 -24°,0.073
4,C1-O2-C3-C4 80°; C3-C4-C5-N6 -170°; C5-N6-C7-C8 -125°; C8-C9-N10-N11 65°; C9-N10-N11-H32 -88°,0.074
5,C1-O2-C3-C4 -84°; C3-C4-C5-N6 179°; C5-N6-C7-C8 -122°; C8-C9-N10-N11 50°; C9-N10-N11-H32 152°,0.076